Bonds broken and formed (computed, gas phase, 298.15 K, bond dissociation enthalpies in kJ/mol, ±1.8 kJ/mol):

(2-hydroxyethyl)acetylene (C#CCCO) + water (O) → C#CC(O)CO + hydrogen ([H][H])
Broken: C-H in (2-hydroxyethyl)acetylene (C#CCCO) 380, O-H in water (O) 496
Formed: C-O in C#CC(O)CO 354, H-H in hydrogen ([H][H]) 435
ΔH = 876 - 789 = 87 kJ/mol

C#CCCOC + hydrogen peroxide (OO) → C#CCCOO + methanol (CO)
Broken: O-C in C#CCCOC 350, O-O in hydrogen peroxide (OO) 210
Formed: O-O in C#CCCOO 184, C-O in methanol (CO) 384
ΔH = 560 - 568 = -8 kJ/mol

C=C(C)CCBr + hydrogen ([H][H]) → bromomethane (CBr) + isobutene (C=C(C)C)
Broken: C-C in C=C(C)CCBr 320, H-H in hydrogen ([H][H]) 435
Formed: C-H in bromomethane (CBr) 421, C-H in isobutene (C=C(C)C) 372
ΔH = 755 - 793 = -38 kJ/mol

C=C(C)CCC(=O)O + hydrogen sulfide (S) → O=C(O)CS + isobutene (C=C(C)C)
Broken: C-C in C=C(C)CCC(=O)O 305, S-H in hydrogen sulfide (S) 380
Formed: C-S in O=C(O)CS 287, C-H in isobutene (C=C(C)C) 372
ΔH = 685 - 659 = 26 kJ/mol